## Proton affinities (computed, gas phase, 298.15 K, from a machine-learned potential, ±0.02 eV)

### CCCC#CCO

| ion formed | atom | proton affinity (eV) |
| --- | --- | --- |
| CCCC#CC[OH2+] | O | 8.121 |

### CSC1CCC(=O)C(C2CC2)C1

| ion formed | atom | proton affinity (eV) |
| --- | --- | --- |
| CSC1CCC(=[OH+])C(C2CC2)C1 | O | 8.964 |
| C[SH+]C1CCC(=O)C(C2CC2)C1 | S | 8.720 |

### FC(F)c1cncnc1

| ion formed | atom | proton affinity (eV) |
| --- | --- | --- |
| FC(F)c1cnc[nH+]c1 | N | 8.983 |

### N#CC1CCCC1c1ccccc1

| ion formed | atom | proton affinity (eV) |
| --- | --- | --- |
| [NH+]#CC1CCCC1c1ccccc1 | N | 8.600 |

### CC(=O)NCNS(=O)(=O)COC(C)=O

| ion formed | atom | proton affinity (eV) |
| --- | --- | --- |
| CC(=O)OCS(=O)(=O)NCNC(C)=[OH+] | O | 9.210 |
| CC(=O)NCNS(=O)(=O)COC(C)=[OH+] | O | 8.862 |

### CC(C)(C)CNC(=O)OCCO

| ion formed | atom | proton affinity (eV) |
| --- | --- | --- |
| CC(C)(C)CNC(=[OH+])OCCO | O | 9.523 |
| CC(C)(C)CNC(=O)[OH+]CCO | O | 8.276 |